Computed isomers (gas phase, 298.15 K)

**C7H9FO3 (±0.9 kJ/mol)**

isomer	enthalpy above the lowest of these (kJ/mol)
CC(=O)CCOC(=O)/C=C/F	0
CC(=O)CCOC(=O)/C=C\F	13

**C16H23N5O2S (±4 kJ/mol)**

isomer	enthalpy above the lowest of these (kJ/mol)
C#CC[C@H](C)[C@@](C#C)(NCCO)[C@@]1(Nc2cnon2)CNCSC1	532
O=C(Oc1cccc(/N=N/[C@H]2CCCNCC2)n1)N1CCCSC1	0
COC(=O)c1ccc(CN[C@H]2[C@H]3CCN[C@]34CNCC[C@]24S)nn1	76

**C17H28N4O (±1.3 kJ/mol)**

isomer	enthalpy above the lowest of these (kJ/mol)
Nc1nc[nH]c1CCC(=O)N1CCCC[C@H]2CCCCC[C@H]21	3
Nc1nc[nH]c1CCC(=O)N1CCCC[C@H]2CCCCC[C@@H]21	0

**C2H5BrN2 (±1 kJ/mol)**

isomer	enthalpy above the lowest of these (kJ/mol)
N[C@H]1N[C@@H]1Br	120
N=C(N)CBr	0

**C8H11NSi (±0.8 kJ/mol)**

isomer	enthalpy above the lowest of these (kJ/mol)
Nc1ccc(/C=C\[SiH3])cc1	10
Nc1ccc(/C=C/[SiH3])cc1	0

**C8H12O3S (±0.9 kJ/mol)**

isomer	enthalpy above the lowest of these (kJ/mol)
CC#C[C@H](O)CC(=O)C[S@](C)=O	0
CC#C[C@H](O)CC(=O)C[S@@](C)=O	1